# Acidities, calculated (gas phase, 298.15 K, ±0.02 eV)

## CC1CCCC(O)CC1

| ion formed | atom | deprotonation enthalpy (eV) |
| --- | --- | --- |
| CC1CCCC([O-])CC1 | O | 16.193 |

## CC1CCCC1B(O)O

| ion formed | atom | deprotonation enthalpy (eV) |
| --- | --- | --- |
| CC1CCCC1B([O-])O | O | 15.440 |